Computed effects of one substituent (isolated molecules, 298.15 K, ±3 kJ/mol):

**Bond dissociation enthalpy**

| substituent | molecule | product | bond dissociation enthalpy (kJ/mol) |
| --- | --- | --- | --- |
| cyclopropyl | Cc1cccc(C(=O)OCC2CC2)c1 | Cc1[c]ccc(C(=O)OCC2CC2)c1 + [H] | 471 |
| phenyl | Cc1cccc(C(=O)OCc2ccccc2)c1 | Cc1[c]ccc(C(=O)OCc2ccccc2)c1 + [H] | 471 |
| benzyl | Cc1cccc(C(=O)OCCc2ccccc2)c1 | Cc1[c]ccc(C(=O)OCCc2ccccc2)c1 + [H] | 471 |
| dimethylamino | Cc1cccc(C(=O)OCN(C)C)c1 | Cc1[c]ccc(C(=O)OCN(C)C)c1 + [H] | 471 |
| isopropyl | Cc1cccc(C(=O)OCC(C)C)c1 | Cc1[c]ccc(C(=O)OCC(C)C)c1 + [H] | 471 |
| tert-butyl | Cc1cccc(C(=O)OCC(C)(C)C)c1 | Cc1[c]ccc(C(=O)OCC(C)(C)C)c1 + [H] | 471 |
| methyl | CCOC(=O)c1cccc(C)c1 | CCOC(=O)c1cc[c]c(C)c1 + [H] | 471 |
| methoxy | COCOC(=O)c1cccc(C)c1 | COCOC(=O)c1cc[c]c(C)c1 + [H] | 471 |
| vinyl | C=CCOC(=O)c1cccc(C)c1 | C=CCOC(=O)c1cc[c]c(C)c1 + [H] | 471 |
| acetamido | CC(=O)NCOC(=O)c1cccc(C)c1 | CC(=O)NCOC(=O)c1cc[c]c(C)c1 + [H] | 471 |
| acetoxy | CC(=O)OCOC(=O)c1cccc(C)c1 | CC(=O)OCOC(=O)c1cc[c]c(C)c1 + [H] | 471 |
| ethyl | CCCOC(=O)c1cccc(C)c1 | CCCOC(=O)c1cc[c]c(C)c1 + [H] | 471 |
| H | COC(=O)c1cccc(C)c1 | COC(=O)c1cc[c]c(C)c1 + [H] | 471 |
| amino | Cc1cccc(C(=O)OCN)c1 | Cc1[c]ccc(C(=O)OCN)c1 + [H] | 471 |
| ethynyl | C#CCOC(=O)c1cccc(C)c1 | C#CCOC(=O)c1cc[c]c(C)c1 + [H] | 471 |
| methoxycarbonyl | COC(=O)COC(=O)c1cccc(C)c1 | COC(=O)COC(=O)c1cc[c]c(C)c1 + [H] | 471 |
| carboxy | Cc1cccc(C(=O)OCC(=O)O)c1 | Cc1[c]ccc(C(=O)OCC(=O)O)c1 + [H] | 471 |
| mercapto | Cc1cccc(C(=O)OCS)c1 | Cc1[c]ccc(C(=O)OCS)c1 + [H] | 471 |
| aminomethyl | Cc1cccc(C(=O)OCCN)c1 | Cc1[c]ccc(C(=O)OCCN)c1 + [H] | 471 |
| fluoro | Cc1cccc(C(=O)OCF)c1 | Cc1[c]ccc(C(=O)OCF)c1 + [H] | 471 |
| hydroxy | Cc1cccc(C(=O)OCO)c1 | Cc1[c]ccc(C(=O)OCO)c1 + [H] | 471 |
| methylthio | CSCOC(=O)c1cccc(C)c1 | CSCOC(=O)c1cc[c]c(C)c1 + [H] | 471 |
| hydroxymethyl | Cc1cccc(C(=O)OCCO)c1 | Cc1[c]ccc(C(=O)OCCO)c1 + [H] | 471 |
| bromo | Cc1cccc(C(=O)OCBr)c1 | Cc1[c]ccc(C(=O)OCBr)c1 + [H] | 472 |
| acetyl | CC(=O)COC(=O)c1cccc(C)c1 | CC(=O)COC(=O)c1cc[c]c(C)c1 + [H] | 472 |
| chloro | Cc1cccc(C(=O)OCCl)c1 | Cc1[c]ccc(C(=O)OCCl)c1 + [H] | 472 |
| carbamoyl | Cc1cccc(C(=O)OCC(N)=O)c1 | Cc1[c]ccc(C(=O)OCC(N)=O)c1 + [H] | 472 |
| trifluoromethyl | Cc1cccc(C(=O)OCC(F)(F)F)c1 | Cc1[c]ccc(C(=O)OCC(F)(F)F)c1 + [H] | 472 |
| methylsulfonyl | Cc1cccc(C(=O)OCS(C)(=O)=O)c1 | Cc1[c]ccc(C(=O)OCS(C)(=O)=O)c1 + [H] | 472 |
| formyl | Cc1cccc(C(=O)OCC=O)c1 | Cc1[c]ccc(C(=O)OCC=O)c1 + [H] | 472 |
| cyano | Cc1cccc(C(=O)OCC#N)c1 | Cc1[c]ccc(C(=O)OCC#N)c1 + [H] | 472 |
| nitro | Cc1cccc(C(=O)OC[N+](=O)[O-])c1 | Cc1[c]ccc(C(=O)OC[N+](=O)[O-])c1 + [H] | 472 |

| substituent | molecule | product | bond dissociation enthalpy (kJ/mol) |
| --- | --- | --- | --- |
| bromo | NCCCCCBr | [CH2]CCN + [CH2]CBr | 364 |
| methylthio | CSCCCCCN | [CH2]CSC + [CH2]CCN | 367 |
| tert-butyl | CC(C)(C)CCCCCN | [CH2]CC(C)(C)C + [CH2]CCN | 368 |
| mercapto | NCCCCCS | [CH2]CCN + [CH2]CS | 368 |
| dimethylamino | CN(C)CCCCCN | [CH2]CN(C)C + [CH2]CCN | 369 |
| methylsulfonyl | CS(=O)(=O)CCCCCN | [CH2]CS(C)(=O)=O + [CH2]CCN | 370 |
| isopropyl | CC(C)CCCCCN | [CH2]CC(C)C + [CH2]CCN | 371 |
| aminomethyl | NCCCCCCN | [CH2]CCN + [CH2]CCN | 371 |
| benzyl | NCCCCCCc1ccccc1 | [CH2]CCN + [CH2]CCc1ccccc1 | 371 |
| formyl | NCCCCCC=O | [CH2]CCN + [CH2]CC=O | 371 |
| ethyl | CCCCCCCN | [CH2]CCC + [CH2]CCN | 371 |
| cyclopropyl | NCCCCCC1CC1 | [CH2]CCN + [CH2]CC1CC1 | 371 |
| chloro | NCCCCCCl | [CH2]CCN + [CH2]CCl | 372 |
| amino | NCCCCCN | [CH2]CN + [CH2]CCN | 372 |
| vinyl | C=CCCCCCN | [CH2]CC=C + [CH2]CCN | 372 |
| carboxy | NCCCCCC(=O)O | [CH2]CCN + [CH2]CC(=O)O | 373 |
| methoxycarbonyl | COC(=O)CCCCCN | [CH2]CC(=O)OC + [CH2]CCN | 373 |
| methoxy | COCCCCCN | [CH2]COC + [CH2]CCN | 374 |
| acetamido | CC(=O)NCCCCCN | [CH2]CNC(C)=O + [CH2]CCN | 375 |
| acetyl | CC(=O)CCCCCN | [CH2]CC(C)=O + [CH2]CCN | 375 |
| trifluoromethyl | NCCCCCC(F)(F)F | [CH2]CCN + [CH2]CC(F)(F)F | 376 |
| fluoro | NCCCCCF | [CH2]CCN + [CH2]CF | 376 |
| ethynyl | C#CCCCCCN | C#CC[CH2] + [CH2]CCN | 376 |
| acetoxy | CC(=O)OCCCCCN | [CH2]COC(C)=O + [CH2]CCN | 376 |
| carbamoyl | NCCCCCC(N)=O | [CH2]CCN + [CH2]CC(N)=O | 378 |
| cyano | N#CCCCCCN | [CH2]CC#N + [CH2]CCN | 379 |
| nitro | NCCCCC[N+](=O)[O-] | [CH2]CCN + [CH2]C[N+](=O)[O-] | 380 |
| hydroxymethyl | NCCCCCCO | [CH2]CCN + [CH2]CCO | 381 |

**Imine formation with methylamine with CN**

| substituent | molecule | product | reaction enthalpy (kJ/mol) |
| --- | --- | --- | --- |
| acetamido | CC(=O)Nc1cccc(C(=O)CC(N)=O)c1 | CN=C(CC(N)=O)c1cccc(NC(C)=O)c1 + O | -5 |
| acetoxy | CC(=O)Oc1cccc(C(=O)CC(N)=O)c1 | CN=C(CC(N)=O)c1cccc(OC(C)=O)c1 + O | -3 |
| methoxycarbonyl | COC(=O)c1cccc(C(=O)CC(N)=O)c1 | CN=C(CC(N)=O)c1cccc(C(=O)OC)c1 + O | -2 |
| nitro | NC(=O)CC(=O)c1cccc([N+](=O)[O-])c1 | CN=C(CC(N)=O)c1cccc([N+](=O)[O-])c1 + O | -2 |
| cyano | N#Cc1cccc(C(=O)CC(N)=O)c1 | CN=C(CC(N)=O)c1cccc(C#N)c1 + O | -1 |
| bromo | NC(=O)CC(=O)c1cccc(Br)c1 | CN=C(CC(N)=O)c1cccc(Br)c1 + O | -1 |
| methoxy | COc1cccc(C(=O)CC(N)=O)c1 | CN=C(CC(N)=O)c1cccc(OC)c1 + O | -1 |
| methylthio | CSc1cccc(C(=O)CC(N)=O)c1 | CN=C(CC(N)=O)c1cccc(SC)c1 + O | -1 |
| chloro | NC(=O)CC(=O)c1cccc(Cl)c1 | CN=C(CC(N)=O)c1cccc(Cl)c1 + O | -1 |
| amino | NC(=O)CC(=O)c1cccc(N)c1 | CN=C(CC(N)=O)c1cccc(N)c1 + O | -1 |
| hydroxymethyl | NC(=O)CC(=O)c1cccc(CO)c1 | CN=C(CC(N)=O)c1cccc(CO)c1 + O | 0 |
| trifluoromethyl | NC(=O)CC(=O)c1cccc(C(F)(F)F)c1 | CN=C(CC(N)=O)c1cccc(C(F)(F)F)c1 + O | 0 |
| fluoro | NC(=O)CC(=O)c1cccc(F)c1 | CN=C(CC(N)=O)c1cccc(F)c1 + O | 0 |
| aminomethyl | NCc1cccc(C(=O)CC(N)=O)c1 | CN=C(CC(N)=O)c1cccc(CN)c1 + O | 0 |
| carbamoyl | NC(=O)CC(=O)c1cccc(C(N)=O)c1 | CN=C(CC(N)=O)c1cccc(C(N)=O)c1 + O | 0 |
| vinyl | C=Cc1cccc(C(=O)CC(N)=O)c1 | C=Cc1cccc(C(CC(N)=O)=NC)c1 + O | 0 |
| methylsulfonyl | CS(=O)(=O)c1cccc(C(=O)CC(N)=O)c1 | CN=C(CC(N)=O)c1cccc(S(C)(=O)=O)c1 + O | 1 |
| ethynyl | C#Cc1cccc(C(=O)CC(N)=O)c1 | C#Cc1cccc(C(CC(N)=O)=NC)c1 + O | 1 |
| carboxy | NC(=O)CC(=O)c1cccc(C(=O)O)c1 | CN=C(CC(N)=O)c1cccc(C(=O)O)c1 + O | 2 |
| hydroxy | NC(=O)CC(=O)c1cccc(O)c1 | CN=C(CC(N)=O)c1cccc(O)c1 + O | 2 |
| mercapto | NC(=O)CC(=O)c1cccc(S)c1 | CN=C(CC(N)=O)c1cccc(S)c1 + O | 2 |
| H | NC(=O)CC(=O)c1ccccc1 | CN=C(CC(N)=O)c1ccccc1 + O | 3 |
| methyl | Cc1cccc(C(=O)CC(N)=O)c1 | CN=C(CC(N)=O)c1cccc(C)c1 + O | 3 |
| phenyl | NC(=O)CC(=O)c1cccc(-c2ccccc2)c1 | CN=C(CC(N)=O)c1cccc(-c2ccccc2)c1 + O | 3 |
| ethyl | CCc1cccc(C(=O)CC(N)=O)c1 | CCc1cccc(C(CC(N)=O)=NC)c1 + O | 4 |
| isopropyl | CC(C)c1cccc(C(=O)CC(N)=O)c1 | CN=C(CC(N)=O)c1cccc(C(C)C)c1 + O | 4 |
| tert-butyl | CC(C)(C)c1cccc(C(=O)CC(N)=O)c1 | CN=C(CC(N)=O)c1cccc(C(C)(C)C)c1 + O | 4 |
| cyclopropyl | NC(=O)CC(=O)c1cccc(C2CC2)c1 | CN=C(CC(N)=O)c1cccc(C2CC2)c1 + O | 4 |
| dimethylamino | CN(C)c1cccc(C(=O)CC(N)=O)c1 | CN=C(CC(N)=O)c1cccc(N(C)C)c1 + O | 5 |